# Reaction enthalpies from bond strengths, computed (gas phase, 298.15 K, bond dissociation enthalpies in kcal/mol, ±0.6 kcal/mol)

O=C(O)CCNC(=O)Cc1ccncc1 + [H][H] (hydrogen) -> CCC(=O)O (propionic acid) + NC(=O)Cc1ccncc1; broken C-N in O=C(O)CCNC(=O)Cc1ccncc1 99.9, H-H in [H][H] (hydrogen) 104.1; formed C-H in CCC(=O)O (propionic acid) 101.9, N-H in NC(=O)Cc1ccncc1 112.1; ΔH 204.0 - 214.0 = -10.0 kcal/mol